# Geometry and vibrations of c1[nH]nc2c1[C@@H]1CCCC[C@@H]21, C9H12N2 (computed, gas phase, Å, at the energy minimum)

Frequencies (harmonic, cm-1): 99, 161, 215, 263, 308, 352, 372, 454, 479, 509, 546, 628, 675, 729, 798, 808, 821, 832, 896, 907, 937, 950, 980, 1023, 1030, 1072, 1086, 1096, 1147, 1160, 1182, 1200, 1226, 1252, 1268, 1283, 1292, 1328, 1346, 1371, 1375, 1394, 1396, 1411, 1452, 1490, 1492, 1502, 1504, 1520, 1596, 3012, 3020, 3022, 3026, 3039, 3042, 3077, 3080, 3090, 3095, 3261, 3687
Zero-point energy: 524.3 kJ/mol
Entropy at 298.15 K (vibrations below 60 cm^-1 counted as 60): 376.6 J/(mol K)
Rotational constants (GHz): 2.937, 0.769, 0.635

23
C9H12N2
N 2.90 -1.20 0.16
C -0.23 -0.24 -0.66
C 2.07 -1.31 -1.99
C 1.12 -0.73 -1.20
H -2.77 0.01 0.14
H 0.09 0.20 2.80
C -1.50 1.02 1.56
C 0.53 0.11 0.66
H -0.81 -1.03 1.91
H -2.85 1.76 0.06
C -1.18 0.87 -1.02
H 2.15 -1.57 -3.04
C -2.16 0.92 0.17
H -1.74 0.68 -1.94
H -0.83 -1.14 -0.47
C 1.68 -0.70 0.08
H 0.83 1.16 0.60
C -0.40 -0.02 1.85
H -0.65 1.82 -1.14
H 3.99 -1.99 -1.37
N 3.11 -1.57 -1.14
H -1.05 2.01 1.67
H -2.28 0.95 2.32